Geometry and vibrations (calculated, gas phase, Å, at the energy minimum):

**COC(=O)C(=O)C[S@@](C)=O, C5H8O4S**

Frequencies (harmonic, cm-1): 35, 60, 74, 136, 147, 163, 188, 219, 251, 310, 339, 366, 395, 483, 552, 621, 673, 699, 834, 852, 881, 956, 981, 1010, 1084, 1125, 1176, 1186, 1222, 1240, 1342, 1368, 1444, 1456, 1471, 1481, 1498, 1505, 1772, 1787, 3045, 3069, 3091, 3152, 3154, 3160, 3168, 3190
Zero-point energy: 83.5 kcal/mol
Entropy at 298.15 K (vibrations below 60 cm^-1 counted as 60): 445.4 J/(mol K)
Rotational constants (GHz): 1.982, 0.777, 0.716

18
COC(=O)C(=O)C[S@@](C)=O
C 1.3379 -0.8285 -0.8488
O -1.2770 -0.1395 -1.8362
H 0.8793 -1.3553 -1.6817
S 1.0154 -1.8625 0.6249
H 3.1041 -1.0837 1.4715
C 0.6829 0.5071 -0.6293
O -0.3860 -1.5814 1.0193
O -1.4608 1.4218 -0.2207
H -3.3042 0.4796 -0.2890
C 2.0634 -0.9572 1.7656
C -2.8742 1.4612 -0.4682
H 2.4122 -0.7218 -0.9776
C -0.8077 0.5466 -0.9638
H 1.8925 -1.4083 2.7399
O 1.2712 1.4761 -0.2177
H -3.0654 1.7605 -1.4951
H -3.2682 2.1908 0.2282
H 1.7846 0.0943 1.7788

**C#CCOC(=O)OCCCl, C6H7ClO3**

Frequencies (harmonic, cm-1): 34, 60, 68, 87, 114, 221, 246, 255, 305, 321, 375, 502, 633, 645, 692, 697, 791, 800, 809, 920, 952, 1016, 1050, 1075, 1090, 1155, 1248, 1287, 1309, 1321, 1338, 1407, 1428, 1486, 1498, 1505, 1808, 2186, 3093, 3096, 3106, 3151, 3158, 3180, 3463
Zero-point energy: 78.6 kcal/mol
Entropy at 298.15 K (vibrations below 60 cm^-1 counted as 60): 438.2 J/(mol K)
Rotational constants (GHz): 2.523, 0.462, 0.418

17
C#CCOC(=O)OCCCl
H 2.2349 0.7243 1.1026
H -2.8936 -0.6345 -3.2471
H -3.3036 1.1262 0.5733
O 0.4861 -0.3557 1.3988
O -1.4945 0.3121 0.8796
Cl 4.0899 -1.1465 -0.0809
H -1.9619 2.0618 -0.1252
H 2.3201 -0.7175 2.1451
H 1.9873 -2.1709 0.1520
C -2.3684 1.0646 0.0257
O 0.2661 1.2011 -0.2275
C -2.7429 -0.1528 -2.3131
C -0.1979 0.4598 0.5961
C -2.5690 0.3992 -1.2578
C 2.3140 -1.1423 0.0355
C 1.9104 -0.3052 1.2285
H 1.9229 -0.7237 -0.8856